# Enthalpies of homolysis (computed, isolated molecules, 298.15 K, ±0.6 kcal/mol)

## C=Cc1cc(O)cc(C=O)c1

bond: radicals formed, enthalpy of homolysis (kcal/mol)
C-C: [CH]=C + O=Cc1c[c]cc(O)c1, 116.3
C-H: C=Cc1cc(O)[c]c(C=O)c1 + [H], 115.2
C-H: C=Cc1[c]c(O)cc(C=O)c1 + [H], 114.5
C-H: C=Cc1[c]c(C=O)cc(O)c1 + [H], 114.0
C-O: C=Cc1c[c]cc(C=O)c1 + [OH], 112.1
C-H: [CH]=Cc1cc(O)cc(C=O)c1 + [H], 111.0
C-H: C=[C]c1cc(O)cc(C=O)c1 + [H], 103.6
C-C: C=Cc1c[c]cc(O)c1 + [CH]=O, 99.5
C-H: C=Cc1cc(O)cc([C]=O)c1 + [H], 91.3
O-H: C=Cc1cc([O])cc(C=O)c1 + [H], 89.2

## C=Cc1cc(O)cc(S)c1

C-C: [CH]=C + Oc1c[c]cc(S)c1, 115.9
C-H: C=Cc1cc(O)[c]c(S)c1 + [H], 114.5
C-H: C=Cc1[c]c(S)cc(O)c1 + [H], 114.2
C-H: C=Cc1[c]c(O)cc(S)c1 + [H], 113.6
C-O: C=Cc1c[c]cc(S)c1 + [OH], 111.5
C-H: [CH]=Cc1cc(O)cc(S)c1 + [H], 110.8
C-H: C=[C]c1cc(O)cc(S)c1 + [H], 103.5
O-H: C=Cc1cc([O])cc(S)c1 + [H], 88.2
C-S: C=Cc1c[c]cc(O)c1 + [SH], 87.8
S-H: C=Cc1cc(O)cc([S])c1 + [H], 80.4

## C=Cc1cc(O)cc(SC)c1

C-C: [CH]=C + CSc1c[c]cc(O)c1, 115.9
C-H: C=Cc1cc(O)[c]c(SC)c1 + [H], 114.6
C-H: C=Cc1[c]c(O)cc(SC)c1 + [H], 113.7
C-H: C=Cc1[c]c(SC)cc(O)c1 + [H], 112.8
C-O: C=Cc1c[c]cc(SC)c1 + [OH], 111.8
C-H: [CH]=Cc1cc(O)cc(SC)c1 + [H], 111.0
C-H: C=[C]c1cc(O)cc(SC)c1 + [H], 103.6
C-H: [CH2]Sc1cc(O)cc(C=C)c1 + [H], 94.2
O-H: C=Cc1cc([O])cc(SC)c1 + [H], 87.3
C-S: C=Cc1c[c]cc(O)c1 + C[S], 86.7
C-S: C=Cc1cc(O)cc([S])c1 + [CH3], 67.5

## C=Cc1cc([N+](=O)[O-])cc(C(C)(C)C)c1

C-C: [CH]=C + CC(C)(C)c1c[c]cc([N+](=O)[O-])c1, 116.5
C-H: C=Cc1[c]c([N+](=O)[O-])cc(C(C)(C)C)c1 + [H], 115.2
C-H: C=Cc1cc([N+](=O)[O-])[c]c(C(C)(C)C)c1 + [H], 114.4
C-H: C=Cc1[c]c(C(C)(C)C)cc([N+](=O)[O-])c1 + [H], 111.5
C-H: [CH]=Cc1cc([N+](=O)[O-])cc(C(C)(C)C)c1 + [H], 111.1
C-H: C=[C]c1cc([N+](=O)[O-])cc(C(C)(C)C)c1 + [H], 103.7
C-H: [CH2]C(C)(C)c1cc(C=C)cc([N+](=O)[O-])c1 + [H], 102.6
C-C: C=Cc1c[c]cc([N+](=O)[O-])c1 + C[C](C)C, 100.0
C-C: C=Cc1cc([C](C)C)cc([N+](=O)[O-])c1 + [CH3], 75.9
C-N: C=Cc1c[c]cc(C(C)(C)C)c1 + O=[N+][O-], 74.0

## CC(=O)Nc1cc(Br)cc(C(C)(C)C)c1

C-H: CC(=O)Nc1[c]c(Br)cc(C(C)(C)C)c1 + [H], 114.6
C-H: CC(=O)Nc1cc(Br)[c]c(C(C)(C)C)c1 + [H], 113.3
C-H: CC(=O)Nc1[c]c(C(C)(C)C)cc(Br)c1 + [H], 112.7
C-N: CC([NH])=O + CC(C)(C)c1c[c]cc(Br)c1, 109.8
C-H: [CH2]C(C)(C)c1cc(Br)cc(NC(C)=O)c1 + [H], 102.6
C-C: CC(=O)Nc1c[c]cc(Br)c1 + C[C](C)C, 99.2
C-H: [CH2]C(=O)Nc1cc(Br)cc(C(C)(C)C)c1 + [H], 97.9
N-H: CC(=O)[N]c1cc(Br)cc(C(C)(C)C)c1 + [H], 96.8
C-C: [CH3] + CC(C)(C)c1cc(Br)cc(N[C]=O)c1, 88.1
C-N: C[C]=O + CC(C)(C)c1cc([NH])cc(Br)c1, 83.4
C-Br: CC(=O)Nc1c[c]cc(C(C)(C)C)c1 + [Br], 82.3
C-C: C[C](C)c1cc(Br)cc(NC(C)=O)c1 + [CH3], 76.1

## CC(=O)Nc1cc(C#N)cc(C(N)=O)c1

C-C: CC(=O)Nc1c[c]cc(C(N)=O)c1 + [C]#N, 132.8
C-H: CC(=O)Nc1[c]c(C#N)cc(C(N)=O)c1 + [H], 115.1
C-H: CC(=O)Nc1cc(C#N)[c]c(C(N)=O)c1 + [H], 113.4
N-H: CC(=O)Nc1cc(C#N)cc(C([NH])=O)c1 + [H], 111.4
C-N: CC([NH])=O + N#Cc1c[c]cc(C(N)=O)c1, 111.0
C-H: CC(=O)Nc1[c]c(C(N)=O)cc(C#N)c1 + [H], 110.3
C-C: CC(=O)Nc1c[c]cc(C#N)c1 + N[C]=O, 100.9
C-N: CC(=O)Nc1cc([C]=O)cc(C#N)c1 + [NH2], 99.7
N-H: CC(=O)[N]c1cc(C#N)cc(C(N)=O)c1 + [H], 98.6
C-H: [CH2]C(=O)Nc1cc(C#N)cc(C(N)=O)c1 + [H], 98.1
C-C: [CH3] + N#Cc1cc(N[C]=O)cc(C(N)=O)c1, 89.2
C-N: C[C]=O + N#Cc1cc([NH])cc(C(N)=O)c1, 85.2

## CC(=O)Nc1cc(C(=O)O)cc(S(C)(=O)=O)c1

C-H: CC(=O)Nc1cc(C(=O)O)[c]c(S(C)(=O)=O)c1 + [H], 116.6
C-H: CC(=O)Nc1[c]c(C(=O)O)cc(S(C)(=O)=O)c1 + [H], 115.1
C-H: CC(=O)Nc1[c]c(S(C)(=O)=O)cc(C(=O)O)c1 + [H], 113.7
C-N: CC([NH])=O + CS(=O)(=O)c1c[c]cc(C(=O)O)c1, 110.7
O-H: CC(=O)Nc1cc(C([O])=O)cc(S(C)(=O)=O)c1 + [H], 110.6
C-O: CC(=O)Nc1cc([C]=O)cc(S(C)(=O)=O)c1 + [OH], 110.4
C-C: CC(=O)Nc1c[c]cc(S(C)(=O)=O)c1 + O=[C]O, 106.0
C-H: [CH2]S(=O)(=O)c1cc(NC(C)=O)cc(C(=O)O)c1 + [H], 104.5
N-H: CC(=O)[N]c1cc(C(=O)O)cc(S(C)(=O)=O)c1 + [H], 98.8
C-H: [CH2]C(=O)Nc1cc(C(=O)O)cc(S(C)(=O)=O)c1 + [H], 98.7
C-C: [CH3] + CS(=O)(=O)c1cc(N[C]=O)cc(C(=O)O)c1, 89.2
C-N: C[C]=O + CS(=O)(=O)c1cc([NH])cc(C(=O)O)c1, 85.2
C-S: CC(=O)Nc1c[c]cc(C(=O)O)c1 + C[S](=O)=O, 82.0
C-S: CC(=O)Nc1cc(C(=O)O)cc([S](=O)=O)c1 + [CH3], 72.4

## CC(=O)Nc1cc(C(C)(C)C)cc(C(C)(C)C)c1

C-H: CC(=O)Nc1[c]c(C(C)(C)C)cc(C(C)(C)C)c1 + [H], 112.1
C-H: CC(=O)Nc1cc(C(C)(C)C)[c]c(C(C)(C)C)c1 + [H], 110.6
C-N: CC([NH])=O + CC(C)(C)c1c[c]cc(C(C)(C)C)c1, 109.8
C-H: [CH2]C(C)(C)c1cc(NC(C)=O)cc(C(C)(C)C)c1 + [H], 102.3
C-C: CC(=O)Nc1c[c]cc(C(C)(C)C)c1 + C[C](C)C, 98.5
C-H: [CH2]C(=O)Nc1cc(C(C)(C)C)cc(C(C)(C)C)c1 + [H], 97.7
N-H: CC(=O)[N]c1cc(C(C)(C)C)cc(C(C)(C)C)c1 + [H], 95.3
C-C: [CH3] + CC(C)(C)c1cc(N[C]=O)cc(C(C)(C)C)c1, 87.5
C-N: C[C]=O + CC(C)(C)c1cc([NH])cc(C(C)(C)C)c1, 82.7
C-C: C[C](C)c1cc(NC(C)=O)cc(C(C)(C)C)c1 + [CH3], 76.3